**Enthalpies of homolysis (calculated, gas phase, 298.15 K, from a machine-learned potential, ±1.9 kJ/mol)**

BrCC=Cc1ccco1:

bond	radicals formed	enthalpy of homolysis (kJ/mol)
C-C	[CH]=CCBr + [c]1ccco1	534.3
C-H	BrCC=Cc1[c]cco1 + hydrogen atom, [H]	502.5
C-H	BrCC=Cc1c[c]co1 + hydrogen atom, [H]	502.5
C-H	BrCC=Cc1cc[c]o1 + hydrogen atom, [H]	501.8
C-H	BrC[C]=Cc1ccco1 + hydrogen atom, [H]	455.7
C-H	BrCC=[C]c1ccco1 + hydrogen atom, [H]	441.3
C-C	[CH2]Br + [CH]=Cc1ccco1	431.0
C-H	Br[CH]C=Cc1ccco1 + hydrogen atom, [H]	333.8
C-Br	bromine atom, [Br] + [CH2]C=Cc1ccco1	211.1

C#CC=CCBr:

bond	radicals formed	enthalpy of homolysis (kJ/mol)
C-C	[C]#C + [CH]=CCBr	581.9
C-H	[C]#CC=CCBr + hydrogen atom, [H]	549.1
C-H	C#CC=[C]CBr + hydrogen atom, [H]	457.8
C-C	[CH]=CC#C + [CH2]Br	432.2
C-H	C#C[C]=CCBr + hydrogen atom, [H]	429.2
C-H	C#CC=C[CH]Br + hydrogen atom, [H]	343.2
C-Br	C#CC=C[CH2] + bromine atom, [Br]	218.0

CC(=O)C=CCBr:

bond	radicals formed	enthalpy of homolysis (kJ/mol)
C-H	CC(=O)[C]=CCBr + hydrogen atom, [H]	461.1
C-H	CC(=O)C=[C]CBr + hydrogen atom, [H]	446.6
C-C	[CH]=CC(C)=O + [CH2]Br	419.8
C-C	acetyl radical, C[C]=O + [CH]=CCBr	403.0
C-H	[CH2]C(=O)C=CCBr + hydrogen atom, [H]	402.7
C-C	methyl radical, [CH3] + O=[C]C=CCBr	354.9
C-H	CC(=O)C=C[CH]Br + hydrogen atom, [H]	345.0
C-Br	[CH2]C=CC(C)=O + bromine atom, [Br]	221.2

CC(=O)CC=CCBr:

bond	radicals formed	enthalpy of homolysis (kJ/mol)
C-H	CC(=O)C[C]=CCBr + hydrogen atom, [H]	456.7
C-H	CC(=O)CC=[C]CBr + hydrogen atom, [H]	455.0
C-C	[CH]=CCC(C)=O + [CH2]Br	423.9
C-H	[CH2]C(=O)CC=CCBr + hydrogen atom, [H]	402.8
C-C	[CH2]C(C)=O + [CH]=CCBr	401.6
C-H	CC(=O)CC=C[CH]Br + hydrogen atom, [H]	360.5
C-C	methyl radical, [CH3] + O=[C]CC=CCBr	354.6
C-H	CC(=O)[CH]C=CCBr + hydrogen atom, [H]	339.4
C-C	acetyl radical, C[C]=O + [CH2]C=CCBr	283.4
C-Br	[CH2]C=CCC(C)=O + bromine atom, [Br]	237.0

CC(=O)NC=CCBr:

bond	radicals formed	enthalpy of homolysis (kJ/mol)
C-N	CC([NH])=O + [CH]=CCBr	467.0
C-H	CC(=O)NC=[C]CBr + hydrogen atom, [H]	462.5
C-H	CC(=O)N[C]=CCBr + hydrogen atom, [H]	461.2
C-C	[CH]=CNC(C)=O + [CH2]Br	430.3
C-H	[CH2]C(=O)NC=CCBr + hydrogen atom, [H]	409.6
N-H	CC(=O)[N]C=CCBr + hydrogen atom, [H]	396.9
C-C	methyl radical, [CH3] + O=[C]NC=CCBr	377.0
C-H	CC(=O)NC=C[CH]Br + hydrogen atom, [H]	356.1
C-N	acetyl radical, C[C]=O + [NH]C=CCBr	342.4
C-Br	[CH2]C=CNC(C)=O + bromine atom, [Br]	229.2

CC=CCBr:

bond	radicals formed	enthalpy of homolysis (kJ/mol)
C-H	C[C]=CCBr + hydrogen atom, [H]	454.5
C-H	CC=[C]CBr + hydrogen atom, [H]	450.5
C-C	methyl radical, [CH3] + [CH]=CCBr	429.6
C-C	[CH]=CC + [CH2]Br	424.1
C-H	[CH2]C=CCBr + hydrogen atom, [H]	362.4
C-H	CC=C[CH]Br + hydrogen atom, [H]	358.5
C-Br	[CH2]C=CC + bromine atom, [Br]	236.6

C[Si](C)(C)C=CCBr:

bond	radicals formed	enthalpy of homolysis (kJ/mol)
C-H	C[Si](C)(C)C=[C]CBr + hydrogen atom, [H]	433.1
C-H	C[Si](C)(C)[C]=CCBr + hydrogen atom, [H]	427.9
C-Si	C[Si](C)C + [CH]=CCBr	426.4
C-H	[CH2][Si](C)(C)C=CCBr + hydrogen atom, [H]	424.5
C-C	[CH]=C[Si](C)(C)C + [CH2]Br	404.9
C-Si	methyl radical, [CH3] + C[Si](C)C=CCBr	376.7
C-H	C[Si](C)(C)C=C[CH]Br + hydrogen atom, [H]	353.1
C-Br	[CH2]C=C[Si](C)(C)C + bromine atom, [Br]	230.1

Cc1ccc(C=CCBr)cc1:

bond	radicals formed	enthalpy of homolysis (kJ/mol)
C-C	Cc1cc[c]cc1 + [CH]=CCBr	493.2
C-H	Cc1[c]cc(C=CCBr)cc1 + hydrogen atom, [H]	470.5
C-H	Cc1c[c]c(C=CCBr)cc1 + hydrogen atom, [H]	468.7
C-H	Cc1ccc(C=[C]CBr)cc1 + hydrogen atom, [H]	448.9
C-H	Cc1ccc([C]=CCBr)cc1 + hydrogen atom, [H]	437.0
C-C	methyl radical, [CH3] + BrCC=Cc1cc[c]cc1	433.8
C-C	[CH]=Cc1ccc(C)cc1 + [CH2]Br	423.9
C-H	[CH2]c1ccc(C=CCBr)cc1 + hydrogen atom, [H]	368.1
C-H	Cc1ccc(C=C[CH]Br)cc1 + hydrogen atom, [H]	340.9
C-Br	[CH2]C=Cc1ccc(C)cc1 + bromine atom, [Br]	217.8